Geometry (computed, isolated molecules, Å, at the energy minimum):

**CCC[C@H](OC(C)=O)C(=O)O, C7H12O4**

23
C7H12O4
H -1.76 1.73 2.57
C -0.98 -1.86 -0.50
H 1.14 1.55 -1.49
C 1.60 1.01 -0.65
H -1.30 -3.24 -1.71
H -2.12 0.09 3.08
C -2.39 0.87 2.37
C -0.47 -0.44 -0.46
C 3.12 1.01 -0.82
C -2.12 0.35 0.99
H -0.95 0.12 -1.27
H 1.48 -0.95 0.24
C 1.05 -0.40 -0.60
H 3.59 0.49 0.01
H 1.31 -0.94 -1.51
H 3.51 2.02 -0.85
O -0.99 -2.33 -1.76
O -1.28 -2.52 0.46
H 1.33 1.54 0.26
O -0.80 0.15 0.79
H -3.43 1.12 2.46
O -2.95 0.13 0.14
H 3.41 0.51 -1.74

Rotational constants (GHz): 1.295, 0.784, 0.555

**CCN(C)[C@H]1CC[C@]2(NC(C)=O)CCCC[C@H]12, C14H26N2O**

43
C14H26N2O
H -0.49 2.79 -1.86
C 0.69 -1.02 -1.74
H -2.98 2.01 0.54
H -2.53 -1.69 0.54
C -1.56 -1.96 0.12
H -0.73 0.20 -2.91
H 1.08 0.92 0.49
C -1.64 2.93 1.96
H -1.58 3.91 1.48
H 2.75 2.31 0.67
C 0.80 -1.06 -0.21
O 3.60 -0.59 -0.62
H -2.05 0.89 1.50
H -0.87 -2.97 1.89
N -1.00 1.71 -0.11
H -2.23 2.63 -1.57
H 1.66 -0.97 -2.21
H -2.14 0.20 -1.03
H 4.16 1.40 1.24
H -1.25 3.73 -0.59
H 1.53 -2.17 1.45
H 0.50 1.09 -2.03
H -2.39 2.99 2.74
C 3.51 1.58 0.39
H -0.62 -0.41 1.26
C -0.16 0.23 -1.97
C 1.35 -2.35 0.39
H 2.32 -2.57 -0.06
H 0.28 -3.80 -0.81
C -1.09 0.38 -0.74
H -0.67 2.73 2.42
H 0.18 -1.92 -2.09
C -0.98 -3.18 0.82
C -1.99 1.84 0.97
C -1.25 2.76 -1.09
H -1.66 -4.03 0.73
H -1.73 -2.20 -0.93
C 2.92 0.26 -0.06
H 4.12 1.98 -0.42
C 0.39 -3.53 0.24
N 1.61 0.09 0.24
C -0.64 -0.75 0.22
H 0.81 -4.40 0.75

Rotational constants (GHz): 0.539, 0.417, 0.300